Calculated positions (Å), relaxed molecules. Atoms in no particular order

11
C4H4BrNO
H 1.195 -0.278 -0.257
C 0.261 -1.764 0.914
O 1.012 2.357 -0.585
H -0.178 2.029 -2.185
C -0.903 0.216 0.193
C 0.296 -0.613 0.240
N -1.044 1.321 -0.432
H -1.770 -0.157 0.734
C 0.021 1.917 -1.110
H -0.617 -2.115 1.435
Br 1.728 -2.913 1.051

Bonds of each atom but hydrogen, with their lengths:
C2: C6 1.334, H10 1.080, Br11 1.868
O3: C9 1.205
C5: C6 1.458, N7 1.277, H8 1.088
C6: H1 1.080, C2 1.334, C5 1.458
N7: C5 1.277, C9 1.396
C9: O3 1.205, H4 1.099, N7 1.396
Br11: C2 1.868

Double bonds: C2=C6, O3=C9, C5=N7

SMILES: O=C/N=C\C=C\Br

Atoms in the order of the SMILES: O3, C9, N7, C5, C6, C2, Br11

---

16
C4H7N3O2
H -0.744 0.506 1.582
N -1.283 -0.665 -1.785
N -2.278 -1.421 -1.674
H 0.843 -1.000 1.693
O -0.483 -1.723 0.113
C 0.295 0.840 1.533
N -3.202 -2.056 -1.655
H 1.589 1.800 0.110
O 1.156 -0.161 2.045
H 0.965 0.386 -1.858
C -0.333 -0.891 -0.755
H -0.124 1.908 -0.278
H 0.391 1.704 2.187
H 1.716 -0.517 -0.528
C 0.652 1.243 0.107
C 0.836 0.044 -0.834

Bonds of each atom but hydrogen, with their lengths:
N2: N3 1.255, C11 1.419
N3: N2 1.255, N7 1.121
O5: C11 1.212
C6: H1 1.092, O9 1.416, H13 1.088, C15 1.524
N7: N3 1.121
O9: H4 0.962, C6 1.416
C11: N2 1.419, O5 1.212, C16 1.499
C15: C6 1.524, H8 1.090, H12 1.092, C16 1.535
C16: H10 1.087, C11 1.499, H14 1.088, C15 1.535

Double bonds: N2=N3, N3=N7, O5=C11

SMILES: [N-]=[N+]=NC(=O)CCCO

Atoms in the order of the SMILES: N7, N3, N2, C11, O5, C16, C15, C6, O9

---

23
C5H11N3O3S
C -0.174 -1.796 -0.104
N -0.108 -1.447 -2.496
N 1.063 -2.513 -0.349
O -1.384 3.103 -0.140
C -0.848 -1.306 -1.388
C 0.108 -0.615 0.841
H 0.796 -1.881 -2.408
H 0.932 -3.508 -0.235
C 1.139 2.397 0.113
O 1.160 -0.557 1.458
H 0.038 1.245 2.544
H -1.689 1.645 2.312
N -0.886 0.287 0.960
H -1.663 0.221 0.311
H 1.742 -2.205 0.339
C -0.747 1.426 1.813
H 0.873 1.594 -0.570
S -0.355 2.971 0.920
H 1.857 2.057 0.857
H 1.528 3.245 -0.445
H -0.932 -2.403 0.396
O -1.969 -0.819 -1.356
H -0.481 -1.144 -3.376

Bonds of each atom but hydrogen, with their lengths:
C1: N3 1.451, C5 1.531, C6 1.539, H21 1.092
N2: C5 1.340, H7 1.007, H23 1.003
N3: C1 1.451, H8 1.010, H15 1.015
O4: S18 1.483
C5: C1 1.531, N2 1.340, O22 1.223
C6: C1 1.539, O10 1.221, N13 1.348
C9: H17 1.087, S18 1.792, H19 1.088, H20 1.087
O10: C6 1.221
N13: C6 1.348, H14 1.015, C16 1.430
C16: H11 1.088, H12 1.088, N13 1.430, S18 1.827
S18: O4 1.483, C9 1.792, C16 1.827
O22: C5 1.223

Double bonds: O4=S18, C5=O22, C6=O10

SMILES: C[S@@](=O)CNC(=O)[C@H](N)C(N)=O

Atoms in the order of the SMILES: C9, S18, O4, C16, N13, C6, O10, C1, N3, C5, N2, O22

---

18
C6H10O2
H 1.081 1.237 -3.159
H 0.369 0.827 0.564
C 0.953 0.029 -1.395
C -1.290 -1.126 1.566
C 0.524 1.220 -2.225
H 0.731 2.142 -1.682
O -1.971 -2.104 1.809
H -0.541 1.169 -2.444
H -0.137 0.146 2.855
C 0.223 -0.028 -0.089
C -0.555 -1.050 0.283
H 2.659 -0.578 -0.667
H -1.783 -0.215 3.418
H -1.508 0.944 2.098
O 2.352 0.181 -1.168
H -0.693 -1.906 -0.365
C -1.174 0.010 2.549
H 0.761 -0.895 -1.950

Bonds of each atom but hydrogen, with their lengths:
C3: C5 1.514, C10 1.497, O15 1.425, H18 1.095
C4: O7 1.216, C11 1.481, C17 1.507
C5: H1 1.088, C3 1.514, H6 1.090, H8 1.088
O7: C4 1.216
C10: H2 1.086, C3 1.497, C11 1.337
C11: C4 1.481, C10 1.337, H16 1.082
O15: C3 1.425, H12 0.960
C17: C4 1.507, H9 1.090, H13 1.085, H14 1.090

Double bonds: C4=O7, C10=C11

SMILES: CC(=O)/C=C/[C@@H](C)O

Atoms in the order of the SMILES: C17, C4, O7, C11, C10, C3, C5, O15

---

20
C7H10O3
H 1.051 2.237 -3.739
H 1.608 -3.329 2.897
H -1.479 -1.494 -0.315
C -0.625 0.449 -0.511
H -0.736 2.992 -1.360
C -0.135 2.353 -1.993
C 0.945 -2.471 2.903
H 0.230 -1.501 -0.758
C -0.515 -1.004 -0.143
H 0.031 -2.689 3.447
H 1.433 -1.609 3.348
O -1.446 1.207 0.262
C -0.202 -1.208 1.316
O 0.649 -2.210 1.522
C -0.012 0.967 -1.587
H 0.332 3.897 -3.357
H 0.592 0.306 -2.194
H -1.479 0.799 1.140
O -0.692 -0.554 2.211
C 0.449 2.858 -3.088

Bonds of each atom but hydrogen, with their lengths:
C4: C9 1.503, O12 1.359, C15 1.342
C6: H5 1.082, C15 1.449, C20 1.340
C7: H2 1.084, H10 1.086, H11 1.086, O14 1.436
C9: H3 1.095, C4 1.503, H8 1.086, C13 1.506
O12: C4 1.359, H18 0.969
C13: C9 1.506, O14 1.331, O19 1.212
O14: C7 1.436, C13 1.331
C15: C4 1.342, C6 1.449, H17 1.082
O19: C13 1.212
C20: H1 1.083, C6 1.340, H16 1.080

Double bonds: C4=C15, C6=C20, C13=O19

SMILES: C=C/C=C(\O)CC(=O)OC

Atoms in the order of the SMILES: C20, C6, C15, C4, O12, C9, C13, O19, O14, C7

---

19
C8H7ClFNO
H 3.317 -1.004 3.241
N 1.665 -0.512 2.566
H -1.383 -0.667 1.861
H -1.923 -0.932 -2.825
C 0.101 1.586 -1.793
C -0.642 0.774 -2.640
Cl -0.680 1.122 -4.335
C -0.573 0.210 0.080
C -0.495 -0.114 1.552
H -0.431 0.793 2.150
O 2.678 -1.465 2.693
F 0.695 -2.159 1.327
C 0.133 1.296 -0.435
H 0.719 1.916 0.230
C -1.353 -0.311 -2.150
H 0.646 2.427 -2.195
C 0.703 -0.941 1.864
C -1.314 -0.586 -0.788
H -1.862 -1.434 -0.401

Bonds of each atom but hydrogen, with their lengths:
N2: O11 1.397, C17 1.266
C5: C6 1.389, C13 1.389, H16 1.080
C6: C5 1.389, Cl7 1.731, C15 1.387
Cl7: C6 1.731
C8: C9 1.509, C13 1.394, C18 1.391
C9: H3 1.091, C8 1.509, H10 1.088, C17 1.489
O11: H1 0.960, N2 1.397
F12: C17 1.331
C13: C5 1.389, C8 1.394, H14 1.082
C15: H4 1.080, C6 1.387, C18 1.390
C17: N2 1.266, C9 1.489, F12 1.331
C18: C8 1.391, C15 1.390, H19 1.081

Double bond: N2=C17
Aromatic bonds: C5:C6, C5:C13, C6:C15, C8:C13, C8:C18, C15:C18

SMILES: O/N=C(\F)Cc1ccc(Cl)cc1

Atoms in the order of the SMILES: O11, N2, C17, F12, C9, C8, C18, C15, C6, Cl7, C5, C13

---

29
C15H13N
C 1.468 -0.867 -0.206
C -2.574 1.269 0.391
C -1.058 0.126 -2.520
H -2.580 0.666 2.532
H -3.513 -0.713 0.686
H -1.873 -0.651 -4.301
H 0.771 -1.120 -0.988
C 1.061 -0.040 0.849
C -0.970 -0.155 -3.948
C -1.244 0.686 0.049
C -1.095 0.354 -1.332
H -4.697 0.610 0.272
H -0.515 0.897 1.972
H -2.823 2.155 -0.179
H -3.720 2.025 2.129
H 3.980 -0.024 2.612
H -0.846 0.768 -4.512
H -0.118 -0.799 -4.163
C 3.668 -1.070 0.763
C 1.985 0.243 1.865
C 3.276 -0.256 1.827
H 1.682 0.870 2.693
H 3.060 -2.020 -1.061
C -3.148 1.182 1.773
C -0.281 0.527 0.982
N 6.074 -2.029 0.679
C 4.998 -1.601 0.716
C -3.730 0.344 0.668
C 2.755 -1.377 -0.249

Bonds of each atom but hydrogen, with their lengths:
C1: H7 1.078, C8 1.401, C29 1.385
C2: C10 1.492, H14 1.083, C24 1.499, C28 1.506
C3: C9 1.458, C11 1.210
C8: C1 1.401, C20 1.402, C25 1.463
C9: C3 1.458, H6 1.089, H17 1.089, H18 1.089
C10: C2 1.492, C11 1.428, C25 1.350
C11: C3 1.210, C10 1.428
C19: C21 1.396, C27 1.433, C29 1.397
C20: C8 1.402, C21 1.385, H22 1.082
C21: H16 1.080, C19 1.396, C20 1.385
C24: C2 1.499, H4 1.079, H15 1.079, C28 1.504
C25: C8 1.463, C10 1.350, H13 1.082
N26: C27 1.159
C27: C19 1.433, N26 1.159
C28: C2 1.506, H5 1.079, H12 1.078, C24 1.504
C29: C1 1.385, C19 1.397, H23 1.080

Double bond: C10=C25
Triple bonds: C3#C11, N26#C27
Aromatic bonds: C1:C8, C1:C29, C8:C20, C19:C21, C19:C29, C20:C21

SMILES: CC#C/C(=C\c1ccc(C#N)cc1)C1CC1

Atoms in the order of the SMILES: C9, C3, C11, C10, C25, C8, C20, C21, C19, C27, N26, C29, C1, C2, C28, C24

---

18
C5H8BClO3
C 0.904 0.993 -0.178
H 1.512 1.888 -0.009
H 1.886 0.527 -2.034
B -1.423 -1.124 0.490
O -1.241 -1.023 -0.856
C -0.396 -0.472 1.462
O -2.514 -1.816 0.932
O -0.276 1.793 -2.114
C 0.581 0.403 1.170
H -1.210 1.698 -0.335
H -1.952 -1.434 -1.354
H 1.218 -0.888 -1.192
H -2.592 -1.844 1.885
H -0.455 -0.759 2.508
C -0.307 1.518 -0.942
H 1.226 0.734 1.976
C 1.718 0.066 -1.067
Cl 3.320 -0.260 -0.342

Bonds of each atom but hydrogen, with their lengths:
C1: H2 1.095, C9 1.506, C15 1.525, C17 1.521
B4: O5 1.362, C6 1.557, O7 1.365
O5: B4 1.362, H11 0.960
C6: B4 1.557, C9 1.344, H14 1.086
O7: B4 1.365, H13 0.957
O8: C15 1.204
C9: C1 1.506, C6 1.344, H16 1.084
C15: C1 1.525, O8 1.204, H10 1.103
C17: C1 1.521, H3 1.084, H12 1.084, Cl18 1.788
Cl18: C17 1.788

Double bonds: C6=C9, O8=C15

SMILES: O=C[C@@H](/C=C\B(O)O)CCl

Atoms in the order of the SMILES: O8, C15, C1, C9, C6, B4, O7, O5, C17, Cl18